Conformers (calculated, gas phase, atoms numbered as in the SMILES, hydrogens last, machine-learned potential, ±0.004 eV):

COC/C=C(\c1ccc(C(F)(F)F)cc1)C1CC1

{"conformer": "1", "shape": "C1-O2-C3-C4 71°; O2-C3-C4-C5 -121°; C4-C5-C6-C7 -85°; C8-C9-C10-F11 -35°; C4-C5-C16-C17 -149°", "energy_above_the_lowest_ev": 0.000}
{"conformer": "2", "shape": "C1-O2-C3-C4 -178°; O2-C3-C4-C5 -100°; C4-C5-C6-C7 -129°; C8-C9-C10-F11 -141°; C4-C5-C16-C17 -24°", "energy_above_the_lowest_ev": 0.018}
{"conformer": "3", "shape": "C1-O2-C3-C4 -178°; O2-C3-C4-C5 -99°; C4-C5-C6-C7 -129°; C8-C9-C10-F11 59°; C4-C5-C16-C17 -24°", "energy_above_the_lowest_ev": 0.019}
{"conformer": "4", "shape": "C1-O2-C3-C4 -66°; O2-C3-C4-C5 -93°; C4-C5-C6-C7 -131°; C8-C9-C10-F11 169°; C4-C5-C16-C17 -26°", "energy_above_the_lowest_ev": 0.057}
{"conformer": "5", "shape": "C1-O2-C3-C4 72°; O2-C3-C4-C5 -124°; C4-C5-C6-C7 -94°; C8-C9-C10-F11 -22°; C4-C5-C16-C17 -23°", "energy_above_the_lowest_ev": 0.057}

COC/C=C(/c1ccc(N)cc1)C1CC1

{"conformer": "1", "shape": "C1-O2-C3-C4 -176°; O2-C3-C4-C5 -108°; C4-C5-C6-C7 -31°; C8-C9-N10-H24 28°; C4-C5-C13-C14 55°", "energy_above_the_lowest_ev": 0.000}
{"conformer": "2", "shape": "C1-O2-C3-C4 72°; O2-C3-C4-C5 -133°; C4-C5-C6-C7 -35°; C8-C9-N10-H24 157°; C4-C5-C13-C14 141°", "energy_above_the_lowest_ev": 0.002}
{"conformer": "3", "shape": "C1-O2-C3-C4 71°; O2-C3-C4-C5 -117°; C4-C5-C6-C7 34°; C8-C9-N10-H24 -28°; C4-C5-C13-C14 -67°", "energy_above_the_lowest_ev": 0.010}
{"conformer": "4", "shape": "C1-O2-C3-C4 -176°; O2-C3-C4-C5 -100°; C4-C5-C6-C7 32°; C8-C9-N10-H24 -28°; C4-C5-C13-C14 30°", "energy_above_the_lowest_ev": 0.023}
{"conformer": "5", "shape": "C1-O2-C3-C4 -65°; O2-C3-C4-C5 -98°; C4-C5-C6-C7 -30°; C8-C9-N10-H24 -27°; C4-C5-C13-C14 124°", "energy_above_the_lowest_ev": 0.035}

COC/C=C(/c1ccncc1)C1CC1

{"conformer": "1", "shape": "C1-O2-C3-C4 -177°; O2-C3-C4-C5 -133°; C4-C5-C6-C7 147°; C4-C5-C12-C13 61°", "energy_above_the_lowest_ev": 0.000}
{"conformer": "2", "shape": "C1-O2-C3-C4 72°; O2-C3-C4-C5 -136°; C4-C5-C6-C7 -34°; C4-C5-C12-C13 67°", "energy_above_the_lowest_ev": 0.002}
{"conformer": "3", "shape": "C1-O2-C3-C4 178°; O2-C3-C4-C5 151°; C4-C5-C6-C7 -30°; C4-C5-C12-C13 58°", "energy_above_the_lowest_ev": 0.008}
{"conformer": "4", "shape": "C1-O2-C3-C4 72°; O2-C3-C4-C5 -115°; C4-C5-C6-C7 -145°; C4-C5-C12-C13 -135°", "energy_above_the_lowest_ev": 0.014}
{"conformer": "5", "shape": "C1-O2-C3-C4 -68°; O2-C3-C4-C5 -99°; C4-C5-C6-C7 -30°; C4-C5-C12-C13 53°", "energy_above_the_lowest_ev": 0.037}

COC/C=C(\c1ccncc1)C1CC1

{"conformer": "1", "shape": "C1-O2-C3-C4 71°; O2-C3-C4-C5 -132°; C4-C5-C6-C7 135°; C4-C5-C12-C13 -86°", "energy_above_the_lowest_ev": 0.000}
{"conformer": "2", "shape": "C1-O2-C3-C4 178°; O2-C3-C4-C5 99°; C4-C5-C6-C7 -51°; C4-C5-C12-C13 96°", "energy_above_the_lowest_ev": 0.001}
{"conformer": "3", "shape": "C1-O2-C3-C4 66°; O2-C3-C4-C5 92°; C4-C5-C6-C7 -48°; C4-C5-C12-C13 97°", "energy_above_the_lowest_ev": 0.041}